**Calculated electron affinities of radicals (gas phase, 298.15 K, ±2 kJ/mol)**

radical: anion | electron affinity (kJ/mol)
O=C([CH]C1CO1)C=COC(F)(F)F: O=C(C=COC(F)(F)F)[CH-]C1CO1 | 244